Calculated enthalpies of isomers (isolated molecules, 298.15 K, machine-learned potential, ±1.3 kJ/mol)

C9H14F2O

| isomer | ΔH relative to the lowest isomer listed (kJ/mol) |
| --- | --- |
| OCC[C@@H]1C=CCC[C@H]1C(F)F | 0 |
| OCC[C@@H]1C=CCC[C@@H]1C(F)F | 4 |

C13H15N5O2S

| isomer | ΔH relative to the lowest isomer listed (kJ/mol) |
| --- | --- |
| CSc1ccc(C(N)=O)c(NCc2ncc[nH]2)c1/C=N\O | 0 |
| CSc1ccc(C(N)=O)c(NCc2ncc[nH]2)c1/C=N/O | 0 |

C21H39NO

| isomer | ΔH relative to the lowest isomer listed (kJ/mol) |
| --- | --- |
| C[C@@H]1CC[C@@]2(CCC[C@H]3NCCCC[C@@H]3C(C)(C)C)CCO[C@@H]12 | 0 |
| C[C@@H]1CC[C@@]2(CCC[C@H]3NCCCC[C@H]3C(C)(C)C)CCO[C@@H]12 | 6 |
| C[C@@H]1CC[C@]2(CCC[C@H]3NCCCC[C@@H]3C(C)(C)C)CCO[C@@H]12 | 64 |
| C[C@@H]1CC[C@@]2(CCC[C@@H]3NCCCC[C@@H]3C(C)(C)C)CCO[C@H]12 | 76 |